Heats of reaction, computed (isolated molecules, 298.15 K, machine-learned potential, ±0.03 eV)

| reaction | type | heat of reaction (eV) | Gibbs energy of reaction (eV) |
| --- | --- | --- | --- |
| C#Cc1nccc(CO)n1 + ClCl ⇌ C#Cc1ncc(Cl)c(CO)n1 + Cl | chlorination of the aromatic ring | -1.206 | -1.178 |
| C#Cc1nccc(CO)n1 + ClCl ⇌ C#Cc1nccc(C(O)Cl)n1 + Cl | chlorination of a saturated carbon | -1.402 | -1.359 |
| C#Cc1nccc(CO)n1 ⇌ C#Cc1nccc(C=O)n1 + [H][H] | loss of hydrogen from the alcohol | 0.849 | 0.478 |
| C#Cc1nccc(CO)n1 + ClCl ⇌ C#Cc1nc(Cl)cc(CO)n1 + Cl | chlorination of the aromatic ring | -1.302 | -1.280 |
| C#Cc1nccc(CO)n1 + C ⇌ C#C + Cc1nccc(CO)n1 | exchange of groups with methane | 0.070 | 0.043 |
| C#Cc1nccc(CO)n1 + O[N+](=O)[O-] ⇌ C#Cc1ncc([N+](=O)[O-])c(CO)n1 + O | nitration of the aromatic ring with nitric acid | -1.047 | -0.967 |
| C#Cc1nccc(CO)n1 + O[N+](=O)[O-] ⇌ C#Cc1nc(CO)cc([N+](=O)[O-])n1 + O | nitration of the aromatic ring with nitric acid | -1.102 | -1.046 |
| C#Cc1nccc(S)n1 + O[N+](=O)[O-] ⇌ C#Cc1ncc([N+](=O)[O-])c(S)n1 + O | nitration of the aromatic ring with nitric acid | -1.074 | -1.001 |
| C#Cc1nccc(S)n1 + ClCl ⇌ C#Cc1ncc(Cl)c(S)n1 + Cl | chlorination of the aromatic ring | -1.194 | -1.166 |
| C#Cc1nccc(S)n1 + O[N+](=O)[O-] ⇌ C#Cc1nc(S)cc([N+](=O)[O-])n1 + O | nitration of the aromatic ring with nitric acid | -1.111 | -1.053 |
| C#Cc1nccc(S)n1 + ClCl ⇌ C#Cc1nc(S)cc(Cl)n1 + Cl | chlorination of the aromatic ring | -1.305 | -1.284 |
| C#Cc1nccc(S)n1 + C ⇌ C#C + Cc1nccc(S)n1 | exchange of groups with methane | 0.068 | 0.040 |
| C#Cc1nccc(S)n1 + [H][H] ⇌ C=Cc1nccc(S)n1 | hydrogenation of the C#C bond to C=C | -2.027 | -1.639 |